Tautomers (calculated, isolated molecules, 298.15 K, from a machine-learned potential, ±2 kJ/mol):

| tautomer A | tautomer B | ΔH (A to B) (kJ/mol) | ΔG (A to B) (kJ/mol) |
| --- | --- | --- | --- |
| NCC1CCN(O)C(=O)C1 | NCC1C=C(O)N(O)CC1 | 95 | 97 |
| CC(=O)C1CCC(C(C)C)CC1 | CC(O)=C1CCC(C(C)C)CC1 | 47 | 48 |
| CC(=O)C1CCC(C(C)C)CC1 | C=C(O)C1CCC(C(C)C)CC1 | 47 | 50 |